A distorted molecule: computed positions (Å), relaxed positions (Å), forces (meV/Å, ±9) and work on the way back, half of force times distance (meV); atoms in the order of the SMILES, hydrogens last

CC#CCNC(=O)[C@@H](N)Cc1ccccc1:

atom	x (Å)	y (Å)	z (Å)	x0 (Å)	y0 (Å)	z0 (Å)	Fx (meV/Å)	Fy (meV/Å)	Fz (meV/Å)	work (meV)
C1	-5.707	-1.360	1.236	-5.794	-1.488	1.179	4009	-7034	57	274
C2	-4.736	-1.464	0.154	-4.756	-1.459	0.153	-4885	1082	6198	48
C3	-4.032	-1.479	-0.746	-3.898	-1.444	-0.694	7340	-359	-7325	295
C4	-2.869	-1.471	-1.741	-2.853	-1.395	-1.713	555	2757	-1155	93
N5	-1.629	-0.591	-1.185	-1.784	-0.502	-1.311	-7557	-4301	-1036	460
C6	-0.521	-0.771	-1.792	-0.515	-0.700	-1.718	817	-770	-1869	-94
O7	-0.081	-1.522	-2.640	-0.176	-1.595	-2.477	-1165	-1819	-1001	40
C8	0.370	0.114	-1.290	0.512	0.251	-1.116	8397	7631	6919	1721
N9	-0.192	1.345	-0.493	-0.116	1.438	-0.544	301	2571	-1307	164
C10	1.216	-0.469	0.034	1.268	-0.515	-0.023	-2571	-6486	-5197	230
C11	2.431	-0.003	0.396	2.424	0.276	0.523	4935	10955	6980	1954
C12	2.225	0.962	1.675	2.333	0.934	1.749	3187	-2379	253	215
C13	3.429	1.622	2.276	3.395	1.699	2.229	-2722	-377	-1117	58
C14	4.701	1.796	1.565	4.562	1.811	1.485	-2173	1843	4655	-21
C15	4.704	1.338	0.352	4.665	1.157	0.260	1282	-3492	-5321	536
C16	3.694	0.504	-0.148	3.603	0.397	-0.215	-4092	-2947	-684	367
H17	-5.452	-0.906	2.133	-5.442	-1.008	2.090	800	473	1455	-51
H18	-6.070	-2.551	1.326	-6.067	-2.513	1.421	1366	2616	841	92
H19	-6.566	-1.114	0.931	-6.687	-0.966	0.842	-6386	3124	-2601	733
H20	-3.174	-0.857	-2.806	-3.281	-1.078	-2.666	632	-2056	2953	400
H21	-2.347	-2.433	-1.993	-2.417	-2.381	-1.874	-1139	783	264	76
H22	-1.877	0.212	-0.669	-1.950	0.247	-0.659	418	936	626	4
H23	1.187	0.627	-1.863	1.217	0.476	-1.922	-978	-1513	-519	115
H24	0.538	1.941	0.150	0.540	1.909	0.067	-1703	-2439	-2273	132
H25	-0.398	2.019	-1.304	-0.356	2.096	-1.274	156	-778	1812	1
H26	0.500	-0.694	0.847	0.565	-0.755	0.777	488	236	-514	27
H27	1.714	-1.463	-0.372	1.619	-1.450	-0.459	-2135	341	333	89
H28	1.277	0.726	2.298	1.429	0.840	2.336	1681	948	-866	165
H29	3.118	2.131	3.199	3.310	2.198	3.184	985	-121	-227	92
H30	5.555	2.371	1.937	5.389	2.400	1.857	-615	-292	265	36
H31	5.599	1.292	-0.341	5.573	1.234	-0.321	-972	732	1094	2
H32	3.656	0.013	-1.083	3.690	-0.116	-1.165	1742	134	-1693	90

Sum of the work: 8343 meV. Energy above the relaxed shape: 8777 meV